Isomers, computed (isolated molecules, 298.15 K)

**C8H9NO2S2 (±0.2 kcal/mol)**

isomer,ΔH relative to the lowest isomer listed (kcal/mol)
CS(=O)(=O)/C=C/C=N/c1cccs1,0.0
CS(=O)(=O)/C=C\C=N\c1cccs1,1.8
CS(=O)(=O)/C=C/C=N\c1cccs1,4.8
CS(=O)(=O)/C=C\C=N/c1cccs1,7.7

**C11H9F3O (±0.2 kcal/mol)**

isomer,ΔH relative to the lowest isomer listed (kcal/mol)
O=Cc1cccc(/C=C/CC(F)(F)F)c1,0.0
O=Cc1cccc(/C=C\CC(F)(F)F)c1,1.7

**C7H10O4S (±0.2 kcal/mol)**

isomer,ΔH relative to the lowest isomer listed (kcal/mol)
CS[C@@H]1COC(=O)[C@H]1OC(C)=O,0.1
CS[C@@H]1COC(=O)[C@@H]1OC(C)=O,0.0

**C15H16N2O (±0.8 kcal/mol)**

isomer,ΔH relative to the lowest isomer listed (kcal/mol)
CC(=O)NCNc1cccc(-c2ccccc2)c1,1.9
NC(=O)CNc1cccc(Cc2ccccc2)c1,0.0

**C6H8N2O2 (±0.5 kcal/mol)**

isomer,ΔH relative to the lowest isomer listed (kcal/mol)
NCc1cc[nH]c1C(=O)O,0.0
COc1nnccc1CO,49.9
CCOc1cc(O)cnn1,42.9

**C15H17F3 (±0.8 kcal/mol)**

isomer,ΔH relative to the lowest isomer listed (kcal/mol)
CC(C)/C(=C/c1ccc(C(F)(F)F)cc1)C1CC1,0.0
CC(C)(C)CC=C=Cc1ccc(C(F)(F)F)cc1,0.1

**C7H10F3NO (±0.2 kcal/mol)**

isomer,ΔH relative to the lowest isomer listed (kcal/mol)
NCC/C=C\C(=O)CC(F)(F)F,1.8
NCC/C=C/C(=O)CC(F)(F)F,0.0

**C8H14O2Si (±0.2 kcal/mol)**

isomer,ΔH relative to the lowest isomer listed (kcal/mol)
O=C(/C=C(/O)C1CCC1)C[SiH3],11.1
O=C(/C=C(\O)C1CCC1)C[SiH3],0.0